# Computed electron affinities of radicals (gas phase, 298.15 K, from a machine-learned potential, ±0.5 kcal/mol)

radical: anion | electron affinity (kcal/mol)
- [NH]Cc1cc2ccc(C(N)=O)cc2o1: [NH-]Cc1cc2ccc(C(N)=O)cc2o1 | 31.4
- [NH]C(=O)c1ccc2cc(CN)oc2c1: [NH-]C(=O)c1ccc2cc(CN)oc2c1 | 71.4
- [O]C(=O)CCC(=O)C1CO1: O=C([O-])CCC(=O)C1CO1 | 86.7
- O=C(O)[CH]CC(=O)C1CO1: O=C(O)[CH-]CC(=O)C1CO1 | 53.1
- O=C(O)C[CH]C(=O)C1CO1: O=C(O)C[CH-]C(=O)C1CO1 | 69.4
- [CH2]C(=O)OC1CCCCC1N(C)C: [CH2-]C(=O)OC1CCCCC1N(C)C | 43.0